# Computed proton affinities (isolated molecules, 298.15 K, ±1.9 kJ/mol)

## C=CC1COC(O)C1

ion formed: atom | proton affinity (kJ/mol)
C=CC1C[OH+]C(O)C1: O | 827

## C=CC(C)OC(C)=N

C=CC(C)OC(C)=[NH2+]: N | 960
C=CC(C)[OH+]C(C)=N: O | 795

## O=C1OCCC1S

[OH+]=C1OCCC1S: O | 825
O=C1OCCC1[SH2+]: S | 772
O=C1[OH+]CCC1S: O | 753

## C=NC(=O)CP(C)C

C=NC(=O)C[PH+](C)C: P | 951
C=[NH+]C(=O)CP(C)C: N | 890
C=NC(=[OH+])CP(C)C: O | 860